Deprotonation enthalpies, calculated (gas phase, 298.15 K, ±0.6 kcal/mol)

COC(=O)c1cccc(C(=O)CC(C)(C)C)c1

ion formed,atom,deprotonation enthalpy (kcal/mol)
COC(=O)c1cccc(C(=O)[CH-]C(C)(C)C)c1,C,353.5

COC(=O)c1cccc(C(=O)CC(F)(F)F)c1

ion formed,atom,deprotonation enthalpy (kcal/mol)
COC(=O)c1cccc(C(=O)[CH-]C(F)(F)F)c1,C,341.0

COC(=O)c1cccc(C(=O)CC2CC2)c1

ion formed,atom,deprotonation enthalpy (kcal/mol)
COC(=O)c1cccc(C(=O)[CH-]C2CC2)c1,C,354.5

COC(=O)c1cccc(C(=O)CC=O)c1

ion formed,atom,deprotonation enthalpy (kcal/mol)
COC(=O)c1cccc(C(=O)[CH-]C=O)c1,C,330.6

COC(=O)c1cccc(C(=O)CCl)c1

ion formed,atom,deprotonation enthalpy (kcal/mol)
COC(=O)c1cccc(C(=O)[CH-]Cl)c1,C,347.2

COC(=O)c1cccc(C(=O)CS(C)(=O)=O)c1

ion formed,atom,deprotonation enthalpy (kcal/mol)
COC(=O)c1cccc(C(=O)[CH-]S(C)(=O)=O)c1,C,333.8
[CH2-]S(=O)(=O)CC(=O)c1cccc(C(=O)OC)c1,C,356.8

COC(=O)c1cccc(C(=O)CSC)c1

ion formed,atom,deprotonation enthalpy (kcal/mol)
COC(=O)c1cccc(C(=O)[CH-]SC)c1,C,347.6

COC(=O)c1cccc(C(=O)C[N+](=O)[O-])c1

ion formed,atom,deprotonation enthalpy (kcal/mol)
COC(=O)c1cccc(C(=O)[CH-][N+](=O)[O-])c1,C,329.0